Tautomeric equilibria (calculated, isolated molecules, 298.15 K, ±0.4 kcal/mol)

tautomer A	tautomer B	ΔH (A to B) (kcal/mol)	ΔG (A to B) (kcal/mol)	B at equilibrium (%)
N=C(O)COCC=O	NC(=O)COCC=O	-12.3	-11.5	>99
NC(=O)COC=CO	NC(=O)COCC=O	-5.2	-4.9	>99
N=C(O)COC=CO	NC(=O)COCC=O	-17.2	-17.3	>99
NC(O)=COCC=O	NC(=O)COCC=O	-21.9	-22.1	>99
NC(O)=COCCc1ccccc1	NC(=O)COCCc1ccccc1	-24.8	-24.7	>99
N=C(O)COCCc1ccccc1	NC(=O)COCCc1ccccc1	-13.1	-13.4	>99
NC(O)=COCS	NC(=O)COCS	-23.1	-23.4	>99
N=C(O)COCS	NC(=O)COCS	-12.0	-12.5	>99
N=C(O)COC[N+](=O)[O-]	NC(=O)COC[N+](=O)[O-]	-12.3	-12.6	>99
NC(O)=COC[N+](=O)[O-]	NC(=O)COC[N+](=O)[O-]	-23.3	-23.8	>99
N=C(O)COC=[N+]([O-])O	NC(=O)COC[N+](=O)[O-]	-26.8	-26.8	>99
NC(=O)COC=[N+]([O-])O	NC(=O)COC[N+](=O)[O-]	-12.5	-12.9	>99